Calculated conformers (isolated molecules, atoms numbered as in the SMILES, hydrogens last, ±0.004 eV)

CC(=O)/C=C\C=N/C1CCC1:

| conformer | shape | energy above the lowest (eV) |
| --- | --- | --- |
| 1 | C1-C2-C4-C5 -169°; C4-C5-C6-N7 179°; C6-N7-C8-C9 -81° | 0.000 |
| 2 | C1-C2-C4-C5 -167°; C4-C5-C6-N7 -179°; C6-N7-C8-C9 78° | 0.001 |
| 3 | C1-C2-C4-C5 -174°; C4-C5-C6-N7 179°; C6-N7-C8-C9 82° | 0.001 |
| 4 | C1-C2-C4-C5 8°; C4-C5-C6-N7 -170°; C6-N7-C8-C9 74° | 0.054 |

CO[C@@](O)(C#N)CCC(C)=O:

| conformer | shape | energy above the lowest (eV) |
| --- | --- | --- |
| 1 | C1-O2-C3-O4 -56°; O2-C3-O4-H15 -89°; O2-C3-C7-C8 44°; C3-C7-C8-C9 73°; C7-C8-C9-C10 165°; hydrogen bond O4-H···O11 1.76 Å | 0.000 |
| 2 | C1-O2-C3-O4 -59°; O2-C3-O4-H15 -73°; O2-C3-C7-C8 -59°; C3-C7-C8-C9 178°; C7-C8-C9-C10 180° | 0.141 |
| 3 | C1-O2-C3-O4 -59°; O2-C3-O4-H15 174°; O2-C3-C7-C8 159°; C3-C7-C8-C9 51°; C7-C8-C9-C10 93°; hydrogen bond O4-H···O11 1.92 Å | 0.159 |
| 4 | C1-O2-C3-O4 -61°; O2-C3-O4-H15 -69°; O2-C3-C7-C8 -52°; C3-C7-C8-C9 81°; C7-C8-C9-C10 -140° | 0.161 |
| 5 | C1-O2-C3-O4 -61°; O2-C3-O4-H15 -63°; O2-C3-C7-C8 -177°; C3-C7-C8-C9 -175°; C7-C8-C9-C10 -177° | 0.165 |

C[Si](C)(C)[C@@H]1O[C@@H](C=O)C[C@@H]2CCCCC[C@@H]21:

| conformer | shape | energy above the lowest (eV) |
| --- | --- | --- |
| 1 | C1-Si2-C5-O6 168°; O6-C7-C8-O9 156°; Si2 on C5 equatorial; C8 on C7 axial; C12 on C11 equatorial; C16 on C17 axial | 0.000 |
| 2 | C1-Si2-C5-O6 167°; O6-C7-C8-O9 155°; Si2 on C5 equatorial; C8 on C7 axial; C12 on C11 equatorial; C16 on C17 axial | 0.074 |
| 3 | C1-Si2-C5-O6 48°; O6-C7-C8-O9 158°; Si2 on C5 equatorial; C8 on C7 axial; C12 on C11 equatorial; C16 on C17 axial | 0.109 |
| 4 | C1-Si2-C5-O6 -65°; O6-C7-C8-O9 10° | 0.198 |
| 5 | C1-Si2-C5-O6 -142°; O6-C7-C8-O9 179°; Si2 on C5 axial; C8 on C7 equatorial; C12 on C11 axial; C16 on C17 equatorial | 0.251 |

C[Si](C)(C)[C@@H]1O[C@@H](C=O)C[C@@H]2CCCCC[C@H]21:

| conformer | shape | energy above the lowest (eV) |
| --- | --- | --- |
| 1 | C1-Si2-C5-O6 -129°; O6-C7-C8-O9 158° | 0.000 |
| 2 | C1-Si2-C5-O6 83°; O6-C7-C8-O9 -165° | 0.023 |
| 3 | C1-Si2-C5-O6 -161°; O6-C7-C8-O9 -171° | 0.035 |
| 4 | C1-Si2-C5-O6 101°; O6-C7-C8-O9 -4° | 0.095 |